**Calculated geometry and vibrations (gas phase, Å, at the energy minimum)**

FC(F)[C@@H](O[C@@H]1NC[C@@H]2CCCC[C@@H]2N1)c1[nH]cc2ccccc12, C18H23F2N3O:

Harmonic vibrations (cm^-1): 23, 31, 46, 66, 80, 108, 116, 142, 161, 189, 204, 207, 229, 235, 266, 299, 334, 336, 354, 373, 380, 431, 434, 456, 468, 491, 531, 555, 559, 571, 610, 624, 647, 665, 692, 704, 749, 759, 765, 771, 778, 794, 831, 848, 850, 859, 865, 886, 900, 910, 930, 946, 963, 964, 985, 1003, 1015, 1017, 1033, 1042, 1054, 1070, 1077, 1104, 1107, 1111, 1122, 1130, 1149, 1158, 1163, 1173, 1188, 1196, 1207, 1240, 1246, 1268, 1271, 1272, 1292, 1301, 1304, 1332, 1349, 1359, 1367, 1372, 1375, 1379, 1390, 1392, 1398, 1403, 1411, 1414, 1418, 1431, 1447, 1457, 1464, 1486, 1489, 1494, 1497, 1503, 1507, 1512, 1526, 1576, 1583, 1676, 2928, 2940, 2950, 3014, 3022, 3026, 3034, 3038, 3061, 3065, 3077, 3081, 3082, 3090, 3100, 3175, 3185, 3199, 3220, 3264, 3474, 3498, 3527
Zero-point energy: 1049 kJ/mol
Entropy at 298.15 K (vibrations below 60 cm^-1 counted as 60): 602.1 J/(mol K)
Rotational constants (GHz): 0.388, 0.165, 0.126

47
FC(F)[C@@H](O[C@@H]1NC[C@@H]2CCCC[C@@H]2N1)c1[nH]cc2ccccc12 C18H23F2N3O
C -0.984 -3.513 -4.660
C -1.091 -1.717 -3.076
F 2.618 -3.170 -0.490
C -2.156 2.593 2.078
C -1.779 2.943 0.643
C 0.493 -3.576 -2.716
H -1.855 2.047 0.023
H 2.834 0.967 0.943
H -2.480 3.669 0.229
N 0.829 1.370 0.403
H -1.417 1.395 3.720
C -0.362 3.505 0.573
H -3.162 2.173 2.112
H -0.681 0.313 -0.647
C -1.458 -0.541 -2.435
H -2.175 3.510 2.677
H -2.311 -1.855 -4.872
H 0.462 -5.065 -4.222
H 1.625 3.121 1.285
H -0.076 3.704 -0.463
H -1.186 0.669 2.139
C -1.155 1.615 2.682
H 0.311 -1.383 0.936
H 2.114 -0.595 2.614
H -2.168 0.222 -2.700
N -0.719 -0.462 -1.299
H 0.297 3.083 3.250
C 0.958 -1.577 0.078
C 1.573 -2.935 0.335
H 1.012 0.831 4.152
H -0.331 4.464 1.097
C 1.847 0.477 0.943
H -1.312 -3.994 -5.571
C -0.068 -2.344 -2.276
C 0.036 -4.133 -3.878
O 2.029 -0.627 0.102
C 0.667 2.584 1.217
H 0.853 -3.746 0.228
H 2.259 1.748 3.294
C 0.137 -1.519 -1.166
H 1.155 1.644 -0.520
N 1.438 0.074 2.264
H 1.284 -4.060 -2.163
C -1.540 -2.326 -4.277
C 1.307 1.209 3.173
F 2.064 -2.968 1.606
C 0.263 2.178 2.635

FC(F)[C@@H](O[C@@H]1NC[C@@H]2CCCC[C@H]2N1)c1[nH]cc2ccccc12, C18H23F2N3O:

Harmonic vibrations (cm^-1): 13, 29, 44, 66, 77, 107, 115, 123, 161, 175, 189, 214, 215, 237, 261, 303, 328, 336, 344, 354, 396, 423, 432, 438, 465, 470, 536, 551, 560, 569, 580, 612, 643, 654, 660, 694, 746, 751, 763, 767, 790, 810, 837, 844, 848, 854, 877, 881, 894, 910, 910, 944, 958, 963, 981, 997, 1002, 1017, 1047, 1057, 1073, 1074, 1076, 1104, 1110, 1118, 1127, 1133, 1156, 1164, 1166, 1180, 1195, 1196, 1200, 1239, 1251, 1264, 1271, 1272, 1292, 1296, 1322, 1324, 1341, 1356, 1358, 1374, 1379, 1384, 1388, 1393, 1397, 1402, 1408, 1411, 1419, 1428, 1446, 1456, 1481, 1489, 1492, 1494, 1496, 1499, 1507, 1521, 1530, 1578, 1584, 1676, 2969, 2978, 2995, 3002, 3015, 3022, 3028, 3042, 3045, 3068, 3071, 3074, 3081, 3086, 3100, 3175, 3184, 3199, 3214, 3267, 3446, 3518, 3552
Zero-point energy: 1048 kJ/mol
Entropy at 298.15 K (vibrations below 60 cm^-1 counted as 60): 607.5 J/(mol K)
Rotational constants (GHz): 0.432, 0.139, 0.112

47
FC(F)[C@@H](O[C@@H]1NC[C@@H]2CCCC[C@H]2N1)c1[nH]cc2ccccc12 C18H23F2N3O
C 0.667 3.138 -1.365
F -1.863 2.497 2.116
H 0.897 1.311 -5.698
H 1.973 2.101 0.781
H -1.150 0.624 0.611
N 1.359 0.505 -0.448
C 1.476 -0.381 -2.727
C -0.744 0.491 1.618
H 2.313 2.152 -2.358
C -0.710 -3.161 2.527
C -0.625 -0.965 1.932
C 0.988 -0.206 -4.163
H -0.092 -0.375 -4.194
H 1.456 3.856 -1.108
C 1.046 1.603 0.467
H 0.763 -1.249 0.426
C 0.179 -3.021 1.469
C -1.225 -1.849 2.834
C -2.548 -2.823 4.591
H 2.363 0.369 -0.464
N 0.113 2.482 -0.183
H -0.746 -5.276 3.037
H 0.964 3.262 -4.130
C -1.134 -4.293 3.269
C 1.219 2.083 -2.340
C -2.041 -4.119 4.277
H -2.378 -4.969 4.853
H -0.380 2.194 -3.761
F -1.220 1.275 3.801
H -0.233 3.151 0.492
H -3.253 -2.722 5.405
C -2.158 -1.709 3.900
H 0.787 -3.742 0.954
H 2.375 1.328 -4.753
H 1.444 -0.959 -4.805
H 1.216 -1.371 -2.348
H -2.540 -0.742 4.191
O 0.519 1.151 1.692
H -0.205 0.571 -1.819
H -2.685 0.742 2.563
H 2.569 -0.300 -2.701
C 0.713 2.263 -3.767
C -1.703 1.212 2.540
C 0.882 0.687 -1.824
C 1.291 1.195 -4.688
H -0.141 3.697 -1.837
N 0.197 -1.705 1.137

C/N=C/C=C\O, C4H7NO:

Harmonic vibrations (cm^-1): 154, 189, 209, 286, 387, 506, 513, 766, 852, 908, 984, 1000, 1001, 1057, 1140, 1142, 1174, 1281, 1382, 1448, 1465, 1490, 1499, 1514, 1640, 1702, 3006, 3043, 3094, 3112, 3134, 3202, 3234
Zero-point energy: 284 kJ/mol
Entropy at 298.15 K (vibrations below 60 cm^-1 counted as 60): 325.2 J/(mol K)
Rotational constants (GHz): 7.923, 2.423, 1.877

13
C/N=C/C=C\O C4H7NO
H 2.536 -0.782 -0.833
H -2.382 2.188 0.146
N 0.747 -0.149 0.021
C -1.510 1.549 0.112
C -0.437 -0.630 -0.113
H 2.424 -1.003 0.906
H -0.583 -1.704 -0.258
H 1.545 -2.103 -0.176
O -0.365 2.203 0.269
H -2.583 -0.231 -0.191
C 1.864 -1.068 -0.025
H 0.353 1.517 0.217
C -1.608 0.213 -0.074

C=CC[C@@H](C=O)CCC(C)=O, C9H14O2:

Harmonic vibrations (cm^-1): 32, 42, 69, 78, 94, 100, 128, 190, 226, 268, 298, 334, 356, 430, 462, 486, 594, 614, 699, 772, 789, 869, 886, 917, 937, 944, 974, 1005, 1015, 1026, 1057, 1104, 1141, 1157, 1200, 1220, 1236, 1274, 1307, 1327, 1343, 1373, 1390, 1399, 1409, 1430, 1459, 1462, 1475, 1479, 1487, 1488, 1696, 1768, 1775, 2907, 3015, 3026, 3034, 3045, 3055, 3068, 3078, 3108, 3116, 3142, 3152, 3163, 3236
Zero-point energy: 558 kJ/mol
Entropy at 298.15 K (vibrations below 60 cm^-1 counted as 60): 477.4 J/(mol K)
Rotational constants (GHz): 1.323, 0.718, 0.523

25
C=CC[C@@H](C=O)CCC(C)=O C9H14O2
C -0.603 -1.361 0.959
O 1.738 -1.377 0.472
H 0.815 0.924 0.445
H -1.248 2.014 -1.511
H 0.919 -2.120 3.287
H -0.325 -0.753 -1.075
H -1.155 -2.283 0.754
H 0.975 0.782 -4.193
H 0.405 -3.514 2.354
C -0.962 1.739 1.210
O -1.954 1.336 1.770
H -0.538 2.726 1.476
C 0.674 1.412 -2.206
C -0.226 1.014 0.115
C 0.837 -1.762 1.187
H 1.709 1.247 -1.927
C 1.095 -2.671 2.362
C 0.281 1.147 -3.450
C -0.229 1.922 -1.128
C -0.798 -0.366 -0.173
H -1.865 -0.264 -0.376
H 2.121 -3.023 2.340
H -0.748 1.290 -3.756
H -1.014 -0.983 1.897
H 0.096 2.924 -0.830